Computed bond lengths and angles (gas phase, atoms numbered as in the SMILES, hydrogens last):

Nc1cccc(N)c1Cl:

bond	length (Å)
N1-C2	1.387
C2:C3	1.397
C3:C4	1.387
C4:C5	1.386
C5:C6	1.397
C6-N7	1.387
C6:C8	1.397
C8-Cl9	1.738
C8:C2	1.397

angle	value (degrees)
N1-C2-C3	120.8
N1-C2-C8	120.9
C3-C2-C8	118.2
C2-C3-C4	120.0
C3-C4-C5	121.3
C4-C5-C6	120.0
C5-C6-N7	120.8
C5-C6-C8	118.2
N7-C6-C8	120.9
C6-C8-Cl9	118.8
C6-C8-C2	122.3
Cl9-C8-C2	118.8

Nc1cccc(NO)c1:

bond	length (Å)
N1-C2	1.396
C2:C3	1.394
C3:C4	1.390
C4:C5	1.386
C5:C6	1.396
C6-N7	1.415
N7-O8	1.423
C6:C9	1.387
C9:C2	1.397

angle	value (degrees)
N1-C2-C3	120.4
N1-C2-C9	119.7
C3-C2-C9	119.8
C2-C3-C4	119.6
C3-C4-C5	121.1
C4-C5-C6	119.0
C5-C6-N7	117.5
C5-C6-C9	120.6
N7-C6-C9	121.7
C6-N7-O8	112.1
C6-C9-C2	119.9

Nc1cccc(Nc2cccc3ccccc23)n1:

bond	length (Å)
N1-C2	1.382
C2:C3	1.400
C3:C4	1.383
C4:C5	1.389
C5:C6	1.396
C6-N7	1.385
N7-C8	1.414
C8:C9	1.374
C9:C10	1.411
C10:C11	1.370
C11:C12	1.417
C12:C13	1.418
C13:C14	1.370
C14:C15	1.412
C15:C16	1.371
C16:C17	1.417
C6:N18	1.338
N18:C2	1.331
C17:C8	1.426
C17:C12	1.419

angle	value (degrees)
N1-C2-C3	121.0
N1-C2-N18	115.9
C3-C2-N18	123.1
C2-C3-C4	117.5
C3-C4-C5	120.6
C4-C5-C6	117.2
C5-C6-N7	122.8
C5-C6-N18	123.3
N7-C6-N18	113.9
C6-N7-C8	123.5
N7-C8-C9	120.3
N7-C8-C17	119.5
C9-C8-C17	120.1
C8-C9-C10	120.8

Nc1cccc(OCOC(F)(F)F)c1S:

bond	length (Å)
N1-C2	1.391
C2:C3	1.398
C3:C4	1.382
C4:C5	1.393
C5:C6	1.388
C6-O7	1.376
O7-C8	1.385
C8-O9	1.427
O9-C10	1.346
C10-F11	1.320
C10-F12	1.331
C10-F13	1.338
C6:C14	1.398
C14-S15	1.765
C14:C2	1.400

angle	value (degrees)
N1-C2-C3	120.6
N1-C2-C14	120.1
C3-C2-C14	119.3
C2-C3-C4	120.3
C3-C4-C5	121.1
C4-C5-C6	118.5
C5-C6-O7	123.6
C5-C6-C14	121.4
O7-C6-C14	115.0
C6-O7-C8	118.0
O7-C8-O9	113.1
C8-O9-C10	116.4
O9-C10-F11	107.9
O9-C10-F12	113.0

Nc1cccc(Oc2cccs2)c1:

bond	length (Å)
N1-C2	1.396
C2:C3	1.394
C3:C4	1.390
C4:C5	1.387
C5:C6	1.389
C6-O7	1.383
O7-C8	1.360
C8:C9	1.361
C9:C10	1.424
C10:C11	1.364
C11:S12	1.716
C6:C13	1.385
C13:C2	1.398
S12:C8	1.729

angle	value (degrees)
N1-C2-C3	120.7
N1-C2-C13	119.6
C3-C2-C13	119.6
C2-C3-C4	119.8
C3-C4-C5	121.2
C4-C5-C6	118.2
C5-C6-O7	115.6
C5-C6-C13	121.8
O7-C6-C13	122.6
C6-O7-C8	117.8
O7-C8-C9	127.1
O7-C8-S12	120.4
C9-C8-S12	112.4
C8-C9-C10	111.7